Proton affinities of C=CC(O)C(=O)OCCO (calculated, isolated molecules, 298.15 K, from a machine-learned potential, ±2 kJ/mol)

| ion formed | atom | proton affinity (kJ/mol) |
| --- | --- | --- |
| C=CC(O)C(=[OH+])OCCO | O | 859.8 |
| C=CC([OH2+])C(=O)OCCO | O | 817.6 |
| C=CC(O)C(=O)[OH+]CCO | O | 790.5 |